Computed enthalpies of homolysis (gas phase, 298.15 K, some bonds left out, machine-learned potential, ±0.02 eV)

**OC1OC1F**

bond: radicals formed | enthalpy of homolysis (eV)
C-H: O[C]1OC1F + hydrogen atom, [H] | 4.547
C-H: OC1O[C]1F + hydrogen atom, [H] | 4.570
C-O: hydroxyl radical, [OH] + FC1[CH]O1 | 4.614
C-F: OC1[CH]O1 + fluorine atom, [F] | 5.240

**OC1OC1Oc1ccccc1**

C-O: OC1[CH]O1 + phenoxy radical, [O]c1ccccc1 | 3.315
C-H: OC1O[C]1Oc1ccccc1 + hydrogen atom, [H] | 4.495
C-H: O[C]1OC1Oc1ccccc1 + hydrogen atom, [H] | 4.546
C-O: hydroxyl radical, [OH] + [CH]1OC1Oc1ccccc1 | 4.631
C-H: OC1OC1Oc1c[c]ccc1 + hydrogen atom, [H] | 4.892
C-H: OC1OC1Oc1cc[c]cc1 + hydrogen atom, [H] | 4.931
C-H: OC1OC1Oc1[c]cccc1 + hydrogen atom, [H] | 4.948

**OC1OC1[SiH3]**

C-Si: OC1[CH]O1 + [SiH3] | 3.735
Si-H: OC1OC1[SiH2] + hydrogen atom, [H] | 3.994
C-H: OC1O[C]1[SiH3] + hydrogen atom, [H] | 4.112
C-H: O[C]1OC1[SiH3] + hydrogen atom, [H] | 4.440
C-O: hydroxyl radical, [OH] + [SiH3]C1[CH]O1 | 4.578

**OCC1OC1Cc1ccccc1**

C-C: OCC1[CH]O1 + benzyl radical, [CH2]c1ccccc1 | 3.692
C-H: OCC1OC1[CH]c1ccccc1 + hydrogen atom, [H] | 3.788
C-H: O[CH]C1OC1Cc1ccccc1 + hydrogen atom, [H] | 4.005
C-O: hydroxyl radical, [OH] + [CH2]C1OC1Cc1ccccc1 | 4.037
C-C: [CH2]O + [CH]1OC1Cc1ccccc1 | 4.091
C-C: [CH2]C1OC1CO + phenyl radical, [c]1ccccc1 | 4.366
C-H: OCC1O[C]1Cc1ccccc1 + hydrogen atom, [H] | 4.469
C-H: OC[C]1OC1Cc1ccccc1 + hydrogen atom, [H] | 4.490
O-H: [O]CC1OC1Cc1ccccc1 + hydrogen atom, [H] | 4.653
C-H: OCC1OC1Cc1[c]cccc1 + hydrogen atom, [H] | 4.876
C-H: OCC1OC1Cc1c[c]ccc1 + hydrogen atom, [H] | 4.881
C-H: OCC1OC1Cc1cc[c]cc1 + hydrogen atom, [H] | 4.893

**OCCC1OC1[SiH3]**

C-C: [CH2]O + [CH2]C1OC1[SiH3] | 3.700
C-Si: OCCC1[CH]O1 + [SiH3] | 3.820
Si-H: OCCC1OC1[SiH2] + hydrogen atom, [H] | 3.991
C-H: O[CH]CC1OC1[SiH3] + hydrogen atom, [H] | 4.063
C-O: hydroxyl radical, [OH] + [CH2]CC1OC1[SiH3] | 4.141
C-H: OCCC1O[C]1[SiH3] + hydrogen atom, [H] | 4.207
C-C: [CH2]CO + [SiH3]C1[CH]O1 | 4.226
C-H: OC[CH]C1OC1[SiH3] + hydrogen atom, [H] | 4.231
C-H: OCC[C]1OC1[SiH3] + hydrogen atom, [H] | 4.426
O-H: [O]CCC1OC1[SiH3] + hydrogen atom, [H] | 4.593

**c1cc(C2OC2c2ccncc2)ccn1**

C-H: c1cc([C]2OC2c2ccncc2)ccn1 + hydrogen atom, [H] | 4.212
C-H: [c]1cc(C2OC2c2ccncc2)ccn1 + hydrogen atom, [H] | 4.662
C-C: [c]1ccncc1 + [CH]1OC1c1ccncc1 | 4.747
C-H: [c]1cnccc1C1OC1c1ccncc1 + hydrogen atom, [H] | 4.924